Geometry and vibrations (calculated, isolated molecules, Å, at the energy minimum):

**COc1cccc(C(=O)O)c1, C8H8O3**

Harmonic vibrations (cm^-1): 54, 99, 149, 155, 220, 279, 284, 376, 436, 457, 491, 530, 581, 616, 638, 696, 732, 772, 823, 902, 911, 928, 997, 1013, 1081, 1103, 1124, 1178, 1183, 1201, 1222, 1292, 1315, 1364, 1391, 1468, 1496, 1507, 1517, 1529, 1641, 1654, 1795, 3028, 3098, 3164, 3195, 3210, 3231, 3232, 3779
Zero-point energy: 93.1 kcal/mol
Entropy at 298.15 K (vibrations below 60 cm^-1 counted as 60): 405.4 J/(mol K)
Rotational constants (GHz): 1.914, 0.788, 0.560

19
COc1cccc(C(=O)O)c1
H -0.35 -2.04 -2.31
H 3.29 2.75 0.32
O -1.72 -1.60 -0.81
H -2.07 -2.37 -2.63
C 0.82 0.76 0.41
C -1.33 -0.73 1.32
C -0.62 0.07 2.19
C 0.46 0.83 1.75
H -0.91 0.11 3.23
H 1.02 1.45 2.42
O 2.58 2.29 0.79
O 2.31 1.53 -1.29
H -1.47 -0.70 -2.66
C 0.11 -0.04 -0.49
C -1.37 -1.67 -2.18
C -0.96 -0.79 -0.03
H -2.17 -1.32 1.65
C 1.95 1.54 -0.14
H 0.43 -0.05 -1.52

**CS(=O)(=O)c1cccc(-c2ccccc2)c1, C13H12O2S**

Harmonic vibrations (cm^-1): 28, 48, 75, 94, 119, 175, 213, 246, 271, 275, 317, 331, 373, 412, 431, 445, 497, 526, 541, 605, 621, 629, 694, 707, 711, 764, 777, 814, 829, 860, 926, 941, 949, 974, 976, 991, 1005, 1008, 1012, 1019, 1042, 1069, 1103, 1109, 1124, 1174, 1187, 1189, 1204, 1289, 1312, 1323, 1340, 1351, 1360, 1378, 1443, 1459, 1462, 1486, 1509, 1540, 1616, 1633, 1645, 1655, 3060, 3166, 3176, 3179, 3183, 3186, 3192, 3200, 3201, 3201, 3210, 3214
Zero-point energy: 137.8 kcal/mol
Entropy at 298.15 K (vibrations below 60 cm^-1 counted as 60): 490.3 J/(mol K)
Rotational constants (GHz): 1.097, 0.249, 0.218

28
CS(=O)(=O)c1cccc(-c2ccccc2)c1
S 1.27 -3.26 0.22
C -3.27 2.92 -0.79
C 2.25 0.40 1.55
H -2.51 -0.14 0.45
H 3.05 0.87 2.10
H 3.08 -2.91 -1.26
C 1.16 1.16 1.13
H 1.13 2.22 1.37
C 0.14 -0.79 0.18
C -3.45 1.62 -0.33
C 0.09 0.58 0.44
C -1.99 3.46 -0.85
C 2.29 -0.96 1.28
H 2.10 -4.36 -1.65
O 2.14 -3.90 1.16
O -0.07 -3.71 0.03
H -1.85 4.46 -1.21
H -4.13 3.50 -1.10
H -4.45 1.19 -0.28
C 1.23 -1.54 0.59
C -1.07 1.39 0.02
H -0.66 -1.27 -0.36
C 2.07 -3.31 -1.36
H 0.09 3.12 -0.51
H 3.12 -1.58 1.61
C -2.36 0.86 0.07
C -0.90 2.70 -0.44
H 1.49 -2.73 -2.07

**CS(=O)(=O)c1cccc(C2CC2)c1, C10H12O2S**

Harmonic vibrations (cm^-1): 29, 63, 100, 108, 159, 202, 228, 261, 309, 318, 347, 381, 425, 437, 503, 539, 552, 606, 683, 705, 769, 789, 808, 833, 844, 906, 930, 938, 949, 974, 978, 1001, 1013, 1054, 1079, 1081, 1106, 1118, 1132, 1183, 1187, 1208, 1213, 1251, 1306, 1343, 1350, 1377, 1416, 1458, 1462, 1464, 1477, 1508, 1527, 1624, 1649, 3060, 3145, 3148, 3166, 3172, 3176, 3178, 3188, 3199, 3216, 3232, 3246
Zero-point energy: 126.4 kcal/mol
Entropy at 298.15 K (vibrations below 60 cm^-1 counted as 60): 457.3 J/(mol K)
Rotational constants (GHz): 1.243, 0.473, 0.382

25
CS(=O)(=O)c1cccc(C2CC2)c1
H -3.70 -2.11 1.24
H 1.42 2.88 -0.22
C -0.63 -0.04 1.19
C 1.84 0.62 -1.60
C 0.02 2.25 1.29
C -3.08 -1.30 0.88
H 0.25 -1.25 -0.33
O -1.90 -1.11 3.18
H 2.35 1.52 -1.91
O -0.92 -2.61 1.45
H -1.35 1.33 2.68
H 2.45 -1.43 -1.02
C -0.72 1.20 1.80
H -3.55 -0.34 1.06
C 0.84 2.05 0.18
C 0.19 -0.25 0.09
C 2.61 -0.67 -1.77
C 1.48 -0.35 -2.70
H -2.84 -1.44 -0.17
H 1.72 -0.07 -3.71
H 3.62 -0.60 -2.15
C 0.94 0.80 -0.44
H -0.02 3.23 1.75
S -1.58 -1.39 1.81
H 0.56 -0.90 -2.58

**CS(=O)(=O)c1cccc([N+](=O)[O-])c1, C7H7NO4S**

Harmonic vibrations (cm^-1): 29, 45, 106, 125, 176, 211, 253, 261, 295, 320, 385, 428, 440, 460, 533, 543, 558, 666, 686, 743, 752, 794, 832, 891, 945, 968, 976, 978, 1015, 1017, 1094, 1108, 1153, 1181, 1199, 1299, 1339, 1353, 1385, 1388, 1458, 1460, 1462, 1504, 1595, 1631, 1657, 3060, 3166, 3176, 3204, 3217, 3230, 3236
Zero-point energy: 88.6 kcal/mol
Entropy at 298.15 K (vibrations below 60 cm^-1 counted as 60): 448.3 J/(mol K)
Rotational constants (GHz): 1.476, 0.436, 0.364

20
CS(=O)(=O)c1cccc([N+](=O)[O-])c1
C 0.00 -0.24 0.60
S -1.10 -1.33 1.46
C 2.24 0.39 -0.01
H -0.61 -3.04 -0.09
C 1.73 1.44 -0.76
O -2.28 -0.59 1.78
C -1.52 -2.53 0.23
N -0.18 2.75 -1.59
O -0.34 -1.99 2.48
O -1.39 2.89 -1.62
C -0.53 0.81 -0.13
H -1.59 1.00 -0.16
O 0.62 3.46 -2.18
H -2.20 -3.23 0.72
H -2.01 -2.03 -0.60
H 1.75 -1.28 1.27
H 2.38 2.11 -1.30
C 0.36 1.63 -0.81
H 3.30 0.23 0.04
C 1.37 -0.46 0.67

**CSc1cccc(Cl)c1, C7H7ClS**

Harmonic vibrations (cm^-1): 49, 152, 157, 196, 256, 284, 362, 400, 436, 447, 542, 674, 690, 749, 787, 802, 873, 903, 976, 989, 990, 1013, 1100, 1117, 1148, 1186, 1287, 1336, 1360, 1441, 1478, 1492, 1502, 1610, 1629, 3047, 3138, 3150, 3184, 3201, 3222, 3225
Zero-point energy: 75.2 kcal/mol
Entropy at 298.15 K (vibrations below 60 cm^-1 counted as 60): 389.8 J/(mol K)
Rotational constants (GHz): 2.011, 0.751, 0.548

16
CSc1cccc(Cl)c1
C 0.61 -1.58 -0.26
H 0.30 -2.62 -0.22
C 1.91 -1.26 -0.62
H -0.58 1.56 0.24
C 2.32 0.07 -0.68
C 0.09 0.76 0.01
H -2.81 1.07 -0.05
H 3.33 0.34 -0.96
S -1.92 -1.10 0.51
H -3.77 0.17 1.13
H -2.29 0.98 1.66
C -0.31 -0.58 0.06
C 1.40 1.06 -0.36
H 2.61 -2.04 -0.87
Cl 1.88 2.72 -0.42
C -2.76 0.45 0.84

**CSc1cccc(S)c1, C7H8S2**

Harmonic vibrations (cm^-1): 40, 117, 160, 164, 186, 247, 256, 355, 422, 431, 433, 541, 674, 692, 744, 779, 803, 870, 889, 937, 976, 984, 988, 1012, 1112, 1122, 1156, 1193, 1296, 1342, 1361, 1439, 1477, 1495, 1505, 1611, 1626, 2718, 3046, 3137, 3150, 3174, 3185, 3200, 3221
Zero-point energy: 80.4 kcal/mol
Entropy at 298.15 K (vibrations below 60 cm^-1 counted as 60): 403.7 J/(mol K)
Rotational constants (GHz): 2.717, 0.645, 0.523

17
CSc1cccc(S)c1
H -4.04 0.63 0.55
H 2.29 -3.16 0.83
C 2.20 0.19 -0.54
C -3.01 0.84 0.27
S -2.09 -0.64 0.71
C 1.83 -1.02 0.06
C 1.24 1.16 -0.75
H 0.22 -2.17 0.89
H -2.97 1.02 -0.80
C -0.09 0.96 -0.39
C 0.51 -1.23 0.43
H -0.81 1.74 -0.57
H 3.23 0.36 -0.83
H -2.66 1.70 0.82
H 1.53 2.10 -1.21
C -0.46 -0.25 0.20
S 3.09 -2.23 0.31